Effects of one substituent (calculated, gas phase, 298.15 K, ±0.02 eV)

Bond dissociation enthalpy:

substituent	molecule	product	bond dissociation enthalpy (eV)
vinyl	C=CCNC	C=CC[N]C + [H]	4.102
trifluoromethyl	CNCC(F)(F)F	C[N]CC(F)(F)F + [H]	4.135
H	CNC	C[N]C + [H]	4.069
benzyl	CNCCc1ccccc1	C[N]CCc1ccccc1 + [H]	4.109
hydroxy	CNCO	C[N]CO + [H]	4.144

Proton affinity:

substituent	molecule	product	proton affinity (eV)
2-oxopropyl	CC(=O)CC(=O)CCC=O	CC(=O)CC(=[OH+])CCC=O	9.230
cyclobutyl	O=CCCC(=O)C1CCC1	O=CCCC(=[OH+])C1CCC1	9.136
vinyl	C=CC(=O)CCC=O	C=CC(=[OH+])CCC=O	9.084
4-fluorophenyl	O=CCCC(=O)c1ccc(F)cc1	O=CCCC(=[OH+])c1ccc(F)cc1	9.216
4-methylphenyl	Cc1ccc(C(=O)CCC=O)cc1	Cc1ccc(C(=[OH+])CCC=O)cc1	9.412

substituent	molecule	product	proton affinity (eV)
nitro	C=CCNC(=O)NC[N+](=O)[O-]	C=CCNC(=[OH+])NC[N+](=O)[O-]	9.187
carbamoyl	C=CCNC(=O)NCC(N)=O	C=CCNC(=[OH+])NCC(N)=O	9.877
ethyl	C=CCNC(=O)NCCC	C=CCNC(=[OH+])NCCC	9.698
acetamido	C=CCNC(=O)NCNC(C)=O	C=CCNC(=[OH+])NCNC(C)=O	10.029
vinyl	C=CCNC(=O)NCC=C	C=CCNC(=[OH+])NCC=C	9.673